Bonds broken and formed (computed, gas phase, 298.15 K, bond dissociation enthalpies in kcal/mol, ±0.4 kcal/mol)

ClCCBr + chlorine, ClCl -> ClCC(Cl)Br + hydrogen chloride, Cl: ΔH -24.5 kcal/mol
  broken: C-H in ClCCBr 98.8, Cl-Cl in chlorine, ClCl 57.8
  formed: C-Cl in ClCC(Cl)Br 78.1, H-Cl in hydrogen chloride, Cl 103.0

Clc1ccc(CBr)cc1 + hydrogen fluoride, F -> FCc1ccc(Cl)cc1 + hydrogen bromide, Br: ΔH 8.6 kcal/mol
  broken: C-Br in Clc1ccc(CBr)cc1 58.0, F-H in hydrogen fluoride, F 136.3
  formed: C-F in FCc1ccc(Cl)cc1 98.5, Br-H in hydrogen bromide, Br 87.2

FC(F)(F)CBr + methane, C -> bromoethane, CCBr + fluoroform, FC(F)F: ΔH 3.9 kcal/mol
  broken: C-C in FC(F)(F)CBr 96.1, C-H in methane, C 104.7
  formed: C-C in bromoethane, CCBr 90.3, C-H in fluoroform, FC(F)F 106.6

FC(F)CBr + hydrogen bromide, Br -> BrCBr + FCF: ΔH 12.8 kcal/mol
  broken: C-C in FC(F)CBr 92.7, Br-H in hydrogen bromide, Br 87.2
  formed: C-Br in BrCBr 65.5, C-H in FCF 101.6

N#Cc1ccc(CBr)cc1 + hydrogen, [H][H] -> benzonitrile, N#Cc1ccccc1 + bromomethane, CBr: ΔH -7.2 kcal/mol
  broken: C-C in N#Cc1ccc(CBr)cc1 102.5, H-H in hydrogen, [H][H] 104.1
  formed: C-H in benzonitrile, N#Cc1ccccc1 113.2, C-H in bromomethane, CBr 100.6